Isomers, computed (gas phase, 298.15 K)

**C10H15N2O3P (±3 kJ/mol)**

isomer	enthalpy above the lowest of these (kJ/mol)
CP(C)[C@](N)(O)Cc1ccc([N+](=O)[O-])cc1	197
CO[C@H](C)OC(=O)c1cncc(P(C)C)n1	0

**C6H13NO2S (±0.8 kJ/mol)**

isomer	enthalpy above the lowest of these (kJ/mol)
CN(C)[C@]1(CO)C[C@]1(O)S	4
CN(C)[C@]1(CO)C[C@@]1(O)S	0

**C16H22N2O4S (±4 kJ/mol)**

isomer	enthalpy above the lowest of these (kJ/mol)
CCN(C(=O)c1nc(C)ccc1C(=O)OC)[C@H]1OCCCCS1	0
O=S(=O)(N[C@H]1CO[C@]23OCC[C@H]2NCC[C@H]3C1)c1ccccc1	40
C=CCOc1ccc(S(=O)(=O)N[C@H]2CCCNCC2)c(C=O)c1	185

**C11H12N2O (±1 kJ/mol)**

isomer	enthalpy above the lowest of these (kJ/mol)
C=C/C=C(/C(=O)CN)c1ccncc1	0
C=C/C=C(\C(=O)CN)c1ccncc1	6

**C13H24BF2N3O3 (±1.3 kJ/mol)**

isomer	enthalpy above the lowest of these (kJ/mol)
CC(=O)[C@]1(C(F)F)CC[C@@]2(NN)CC[C@]2(B(O)OC(C)C)N1	70
CC(=O)[C@]1(C(F)F)CC[C@]2(NN)CC[C@@]2(B(O)OC(C)C)N1	78
CC(=O)[C@]1(C(F)F)CC[C@]2(NN)CC[C@]2(B(O)OC(C)C)N1	0
CC(=O)[C@]1(C(F)F)CC[C@@]2(NN)CC[C@@]2(B(O)OC(C)C)N1	15

**C16H24N4O2 (±1.3 kJ/mol)**

isomer	enthalpy above the lowest of these (kJ/mol)
O=C(Oc1cnccn1)[C@H]1CC[C@@H]2CCCNCN[C@@H]2CC1	3
O=C(Oc1cnccn1)[C@H]1CC[C@@H]2CCCNCN[C@H]2CC1	0
O=C(Oc1cnccn1)[C@H]1CC[C@H]2CCCNCN[C@@H]2CC1	0
O=C(Oc1cnccn1)[C@H]1CC[C@H]2CCCNCN[C@H]2CC1	8

**C8H15ClO2Si (±2 kJ/mol)**

isomer	enthalpy above the lowest of these (kJ/mol)
C[Si](C)(C)/C=C/C(=O)OCCCl	24
C[Si](C)(C)[C@H](O)/C=C/C(=O)CCl	80
C[Si](C)(C)CC(=O)C(=O)CCCl	0

**C5H9BrO (±1.4 kJ/mol)**

isomer	enthalpy above the lowest of these (kJ/mol)
CC(=O)CCCBr	0
CC/C=C/[C@H](O)Br	68
OCC/C=C/CBr	80
CC(C)(Br)CC=O	16